Reaction enthalpies from bond strengths (calculated, isolated molecules, 298.15 K, bond dissociation enthalpies in kJ/mol, ±2 kJ/mol):

CSC1CCC(Br)C(C(=O)O)C1 + hydrogen chloride, Cl → CSC1CCC(Cl)C(C(=O)O)C1 + hydrogen bromide, Br; broken C-Br in CSC1CCC(Br)C(C(=O)O)C1 300, Cl-H in hydrogen chloride, Cl 431; formed C-Cl in CSC1CCC(Cl)C(C(=O)O)C1 358, Br-H in hydrogen bromide, Br 365; ΔH 731 - 723 = 8 kJ/mol